## Electron affinities of radicals (computed, isolated molecules, 298.15 K, ±0.02 eV)

radical: anion | electron affinity (eV)
[C]#CCC1=CC(c2cccs2)C1: [C-]#CCC1=CC(c2cccs2)C1 | 3.105
[C]#CCC1C=C(COC)C1: [C-]#CCC1C=C(COC)C1 | 3.078
[C]#CCC1C=CC1: [C-]#CCC1C=CC1 | 2.910